Proton affinity by substituent (computed, isolated molecules, 298.15 K, ±0.6 kcal/mol):

substituent: molecule; product; proton affinity (kcal/mol)
- fluoro: O=C(O)N1CCC(F)CC1=O; O=C(O)N1CCC(F)CC1=[OH+]; 196.8
- mercapto: O=C(O)N1CCC(S)CC1=O; O=C(O)N1CCC(S)CC1=[OH+]; 201.6
- methylthio: CSC1CCN(C(=O)O)C(=O)C1; CSC1CCN(C(=O)O)C(=[OH+])C1; 208.9
- vinyl: C=CC1CCN(C(=O)O)C(=O)C1; C=CC1CCN(C(=O)O)C(=[OH+])C1; 210.2
- dimethylamino: CN(C)C1CCN(C(=O)O)C(=O)C1; CN(C)C1CCN(C(=O)O)C(=[OH+])C1; 210.9
- cyclopropyl: O=C(O)N1CCC(C2CC2)CC1=O; O=C(O)N1CCC(C2CC2)CC1=[OH+]; 211.4
- benzyl: O=C(O)N1CCC(Cc2ccccc2)CC1=O; O=C(O)N1CCC(Cc2ccccc2)CC1=[OH+]; 213.6
- acetyl: CC(=O)C1CCN(C(=O)O)C(=O)C1; CC(=O)C1CCN(C(=O)O)C(=[OH+])C1; 213.7